Conformers (computed, isolated molecules, atoms numbered as in the SMILES, hydrogens last, ±0.1 kcal/mol):

CC(C)(C)[C@@H]1CC[C@H](Br)[C@H](N)C1:

conformer: shape | ΔE (kcal/mol)
1: C1-C2-C5-C6 64°; C8-C10-N11-H29 55°; C2 on C5 equatorial; Br9 on C8 axial; N11 on C10 equatorial | 0.00
2: C1-C2-C5-C6 -57°; C8-C10-N11-H29 -65°; C2 on C5 equatorial; Br9 on C8 axial; N11 on C10 equatorial | 0.00
3: C1-C2-C5-C6 -58°; C8-C10-N11-H29 57°; C2 on C5 equatorial; Br9 on C8 axial; N11 on C10 equatorial | 2.35
4: C1-C2-C5-C6 -67°; C8-C10-N11-H29 179° | 5.81
5: C1-C2-C5-C6 -50°; C8-C10-N11-H29 57° | 6.25

CC(C)(C)[C@@H]1CC[C@@H](C(=O)O)[C@@H](C(N)=O)C1:

1: C1-C2-C5-C6 -58°; C7-C8-C9-O10 158°; C8-C9-O11-H32 -176°; C8-C12-C13-N14 -69°; C12-C13-N14-H34 -6°; C2 on C5 equatorial; C9 on C8 equatorial; C13 on C12 axial; hydrogen bond N14-H···O10 2.05 Å | 0.00
2: C1-C2-C5-C6 65°; C7-C8-C9-O10 -19°; C8-C9-O11-H32 179°; C8-C12-C13-N14 177°; C12-C13-N14-H34 11°; C2 on C5 equatorial; C9 on C8 equatorial; C13 on C12 axial | 0.35
3: C1-C2-C5-C6 -64°; C7-C8-C9-O10 -4°; C8-C9-O11-H32 175°; C8-C12-C13-N14 -75°; C12-C13-N14-H34 -179°; C2 on C5 equatorial; C9 on C8 equatorial; C13 on C12 axial | 1.00
4: C1-C2-C5-C6 65°; C7-C8-C9-O10 -116°; C8-C9-O11-H32 10°; C8-C12-C13-N14 -177°; C12-C13-N14-H34 177°; C2 on C5 equatorial; C9 on C8 equatorial; C13 on C12 axial; hydrogen bond O11-H···O15 1.72 Å | 1.09

CC(C)(C)[C@@H]1CC[C@@H](C(=O)O)[C@H](C(N)=O)C1:

1: C1-C2-C5-C6 -177°; C7-C8-C9-O10 97°; C8-C9-O11-H32 177°; C8-C12-C13-N14 100°; C12-C13-N14-H34 -22°; C2 on C5 equatorial; C9 on C8 equatorial; C13 on C12 equatorial; hydrogen bond N14-H···O10 2.29 Å | 0.00
2: C1-C2-C5-C6 -57°; C7-C8-C9-O10 20°; C8-C9-O11-H32 -8°; C8-C12-C13-N14 158°; C12-C13-N14-H34 179°; C2 on C5 equatorial; C9 on C8 equatorial; C13 on C12 equatorial; hydrogen bond O11-H···O15 1.84 Å | 1.65
3: C1-C2-C5-C6 69°; C7-C8-C9-O10 -95°; C8-C9-O11-H32 -175°; C8-C12-C13-N14 102°; C12-C13-N14-H34 -171°; C2 on C5 equatorial; C9 on C8 equatorial; C13 on C12 equatorial | 2.39
4: C1-C2-C5-C6 67°; C7-C8-C9-O10 94°; C8-C9-O11-H32 -5°; C8-C12-C13-N14 102°; C12-C13-N14-H34 -22°; C2 on C5 equatorial; C9 on C8 equatorial; C13 on C12 equatorial | 4.23

CC(C)(C)[C@@H]1CC[C@H](C(=O)O)[C@@H](C(N)=O)C1:

1: C1-C2-C5-C6 -56°; C7-C8-C9-O10 -134°; C8-C9-O11-H32 178°; C8-C12-C13-N14 170°; C12-C13-N14-H34 9°; C2 on C5 equatorial; C9 on C8 axial; C13 on C12 axial | 0.00
2: C1-C2-C5-C6 71°; C7-C8-C9-O10 -114°; C8-C9-O11-H32 -179°; C8-C12-C13-N14 -79°; C12-C13-N14-H34 2°; hydrogen bond N14-H···O10 2.17 Å | 1.48
3: C1-C2-C5-C6 83°; C7-C8-C9-O10 -100°; C8-C9-O11-H32 -177°; C8-C12-C13-N14 -104°; C12-C13-N14-H34 24°; C2 on C5 axial; C9 on C8 equatorial; C13 on C12 equatorial | 2.15
4: C1-C2-C5-C6 -51°; C7-C8-C9-O10 -5°; C8-C9-O11-H32 2°; C8-C12-C13-N14 140°; C12-C13-N14-H34 -179°; hydrogen bond O11-H···O15 1.70 Å | 2.59
5: C1-C2-C5-C6 -49°; C7-C8-C9-O10 152°; C8-C9-O11-H32 -177°; C8-C12-C13-N14 -35°; C12-C13-N14-H34 -7°; hydrogen bond N14-H···O10 1.97 Å | 2.87

CC(C)(C)[C@@H]1CC[C@H](C(=O)O)[C@H](C(N)=O)C1:

1: C1-C2-C5-C6 55°; C7-C8-C9-O10 -119°; C8-C9-O11-H32 179°; C8-C12-C13-N14 -140°; C12-C13-N14-H34 25°; C2 on C5 equatorial; C9 on C8 axial; C13 on C12 equatorial | 0.00
2: C1-C2-C5-C6 -52°; C7-C8-C9-O10 2°; C8-C9-O11-H32 2°; C8-C12-C13-N14 169°; C12-C13-N14-H34 180°; C2 on C5 equatorial; C9 on C8 axial; C13 on C12 equatorial; hydrogen bond O11-H···O15 1.66 Å | 0.51
3: C1-C2-C5-C6 178°; C7-C8-C9-O10 41°; C8-C9-O11-H32 -176°; C8-C12-C13-N14 -140°; C12-C13-N14-H34 173°; C2 on C5 equatorial; C9 on C8 axial; C13 on C12 equatorial | 1.95
4: C1-C2-C5-C6 -55°; C7-C8-C9-O10 -36°; C8-C9-O11-H32 174°; C8-C12-C13-N14 89°; C12-C13-N14-H34 -170°; C2 on C5 equatorial; C9 on C8 axial; C13 on C12 equatorial | 2.46

CC(C)(C)[C@@H]1CC[C@@H](C(F)(F)F)[C@@H](Cl)C1:

1: C1-C2-C5-C6 64°; C7-C8-C9-F10 50°; C2 on C5 equatorial; C9 on C8 equatorial; Cl14 on C13 axial | 0.00
2: C1-C2-C5-C6 53°; C7-C8-C9-F10 52° | 6.94
3: C1-C2-C5-C6 56°; C7-C8-C9-F10 -174° | 7.61